Computed isomers (isolated molecules, 298.15 K)

C14H14 (±0.6 kcal/mol)

isomer: ΔH relative to the lowest isomer listed (kcal/mol)
C1=C[C@@H]2C=C(c3ccccc3)[C@H](C1)C2: 0.0
C=C/C=C/C=C/C=C/c1ccccc1: 17.4
C#CC1=CCC[C@@H]1c1ccc(C)cc1: 24.2
C#C[C@@H]1CCC=C1c1ccc(C)cc1: 24.8
C#CC[C@@H]1CCC=C1c1ccccc1: 26.0
C=C(/C=C/C#CC)Cc1ccccc1: 35.3
C#CCC(=C)/C=C/c1ccc(C)cc1: 37.1
C#CC/C=C/C(=C)Cc1ccccc1: 42.0
C#CC/C=C/C=C/Cc1ccccc1: 42.3
C#C/C=C(/c1ccc(C)cc1)C1CC1: 46.0
C#C/C=C\[C@@H]1C[C@H]1Cc1ccccc1: 48.0
CC#CC=C=CCc1ccc(C)cc1: 50.9

C10H18BNO6 (±0.3 kcal/mol)

CCO[C@@H]1CC[C@H](B(O)O)O[C@@H]1/C=N/OC(C)=O: 0.0
CCO[C@@H]1CC[C@@H](B(O)O)O[C@H]1/C=N/OC(C)=O: 2.4
CCO[C@@H]1CC[C@H](B(O)O)O[C@@H]1/C=N\OC(C)=O: 2.5
CCO[C@@H]1CC[C@@H](B(O)O)O[C@@H]1/C=N\OC(C)=O: 3.2

C5H7BrO2S (±0.4 kcal/mol)

CS[C@@H]1C[C@@H](Br)C(=O)O1: 0.0
CSC(=O)/C=C\[C@@H](O)Br: 12.3
CSCOC(=O)/C=C/Br: 16.8
O=C(C[C@@H]1CO1)SCBr: 32.2
CS(=O)(=O)/C=C/C=C/Br: 36.3
C=C(/C=C/Br)S(C)(=O)=O: 37.7

C16H19N3O2S (±0.3 kcal/mol)

NC(=O)CS[C@@H]1CC[C@@H](COc2cc3ccccc3nn2)C1: 0.0
NC(=O)CS[C@@H]1CC[C@H](COc2cc3ccccc3nn2)C1: 1.8

C12H23NO2S (±0.3 kcal/mol)

C[C@@H]1[C@@H](CCO)CN[C@H]1[C@@H](C)[C@@H]1CCSO1: 0.0
C[C@@H]1[C@@H](CCO)CN[C@@H]1[C@H](C)[C@@H]1CCSO1: 4.1
C[C@@H]1[C@@H](CCO)CN[C@@H]1[C@@H](C)[C@@H]1CCSO1: 4.6
C[C@@H]1[C@@H](CCO)CN[C@@H]1[C@@H](C)[C@H]1CCSO1: 5.7

C5H5F3O2S (±0.5 kcal/mol)

O=C1O[C@@H](C(F)(F)F)C[C@@H]1S: 0.0
O=C(O)CCC(=S)C(F)(F)F: 7.9
O=CCC(=O)SCC(F)(F)F: 10.0
O=C(/C=C\S)OCC(F)(F)F: 10.8
O=C(CS)C(=O)CC(F)(F)F: 13.9
CC(=O)CC(=S)OC(F)(F)F: 17.5
COC(=O)CC(=S)C(F)(F)F: 20.4
O=C(/C=C/[C@@H](O)S)C(F)(F)F: 28.8
O=C[C@@H](/C=C\S)OC(F)(F)F: 30.0
FC(F)(F)OCC(=S)[C@@H]1CO1: 52.2
CS(=O)(=O)C=C=CC(F)(F)F: 54.8
C[S@@](=O)C=C=COC(F)(F)F: 70.6